Reaction enthalpies from bond strengths (calculated, isolated molecules, 298.15 K, bond dissociation enthalpies in kJ/mol, ±1.9 kJ/mol)

CCC1=CCC1 + hydrogen peroxide (OO) -> CCC1=CC(O)C1 + water (O); broken C-H in CCC1=CCC1 382.3, O-O in hydrogen peroxide (OO) 209.5; formed C-O in CCC1=CC(O)C1 368.8, H-O in water (O) 496.4; ΔH 591.8 - 865.2 = -273.4 kJ/mol